**Calculated bond lengths and angles (isolated molecules, atoms numbered as in the SMILES, hydrogens last)**

**C1CC[C@@]23NCS[C@@H]2C[C@H]3C1**

| bond | length (Å) |
| --- | --- |
| C1-C2 | 1.541 |
| C2-C3 | 1.526 |
| C3-C4 | 1.516 |
| C4-N5 | 1.449 |
| N5-C6 | 1.442 |
| C6-S7 | 1.845 |
| S7-C8 | 1.799 |
| C8-C9 | 1.546 |
| C9-C10 | 1.549 |
| C10-C11 | 1.517 |
| C11-C1 | 1.535 |
| C8-C4 | 1.578 |
| C10-C4 | 1.553 |

| angle | value (degrees) |
| --- | --- |
| C2-C1-C11 | 113.3 |
| C1-C2-C3 | 112.6 |
| C2-C3-C4 | 111.4 |
| C3-C4-N5 | 111.4 |
| C3-C4-C8 | 115.5 |
| C3-C4-C10 | 113.1 |
| N5-C4-C8 | 111.9 |
| N5-C4-C10 | 114.6 |
| C8-C4-C10 | 88.8 |
| C4-N5-C6 | 108.6 |
| N5-C6-S7 | 107.6 |
| C6-S7-C8 | 91.1 |
| S7-C8-C9 | 117.9 |
| S7-C8-C4 | 106.6 |

**C[Si](C)(C)CC(=O)C[C@@H](O)C(F)(F)F**

| bond | length (Å) |
| --- | --- |
| C1-Si2 | 1.863 |
| Si2-C3 | 1.867 |
| Si2-C4 | 1.860 |
| Si2-C5 | 1.904 |
| C5-C6 | 1.487 |
| C6=O7 | 1.221 |
| C6-C8 | 1.515 |
| C8-C9 | 1.521 |
| C9-O10 | 1.401 |
| C9-C11 | 1.516 |
| C11-F12 | 1.334 |
| C11-F13 | 1.343 |
| C11-F14 | 1.329 |

| angle | value (degrees) |
| --- | --- |
| C1-Si2-C3 | 110.4 |
| C1-Si2-C4 | 111.4 |
| C1-Si2-C5 | 107.5 |
| C3-Si2-C4 | 110.4 |
| C3-Si2-C5 | 109.1 |
| C4-Si2-C5 | 107.9 |
| Si2-C5-C6 | 110.4 |
| C5-C6-O7 | 122.1 |
| C5-C6-C8 | 117.0 |
| O7-C6-C8 | 120.9 |
| C6-C8-C9 | 111.7 |
| C8-C9-O10 | 112.3 |
| C8-C9-C11 | 110.6 |
| O10-C9-C11 | 106.8 |

**NC(N)CB(O)O**

| bond | length (Å) |
| --- | --- |
| N1-C2 | 1.452 |
| C2-N3 | 1.475 |
| C2-C4 | 1.522 |
| C4-B5 | 1.584 |
| B5-O6 | 1.365 |
| B5-O7 | 1.357 |

| angle | value (degrees) |
| --- | --- |
| N1-C2-N3 | 116.4 |
| N1-C2-C4 | 109.8 |
| N3-C2-C4 | 108.7 |
| C2-C4-B5 | 115.0 |
| C4-B5-O6 | 118.1 |
| C4-B5-O7 | 122.5 |
| O6-B5-O7 | 119.4 |

**N#Cc1c[nH]cc1N**

| bond | length (Å) |
| --- | --- |
| N1#C2 | 1.160 |
| C2-C3 | 1.417 |
| C3:C4 | 1.382 |
| C4:N5 | 1.351 |
| N5:C6 | 1.381 |
| C6:C7 | 1.373 |
| C7-N8 | 1.395 |
| C7:C3 | 1.428 |

| angle | value (degrees) |
| --- | --- |
| N1-C2-C3 | 177.2 |
| C2-C3-C4 | 127.1 |
| C2-C3-C7 | 125.0 |
| C4-C3-C7 | 107.8 |
| C3-C4-N5 | 107.3 |
| C4-N5-C6 | 110.6 |
| N5-C6-C7 | 107.6 |
| C6-C7-N8 | 128.5 |
| C6-C7-C3 | 106.7 |
| N8-C7-C3 | 124.7 |

**C=C(/C=C/F)[Si](C)(C)C**

| bond | length (Å) |
| --- | --- |
| C1=C2 | 1.347 |
| C2-C3 | 1.464 |
| C3=C4 | 1.330 |
| C4-F5 | 1.343 |
| C2-Si6 | 1.883 |
| Si6-C7 | 1.870 |
| Si6-C8 | 1.870 |
| Si6-C9 | 1.866 |

| angle | value (degrees) |
| --- | --- |
| C1-C2-C3 | 117.5 |
| C1-C2-Si6 | 119.1 |
| C3-C2-Si6 | 123.4 |
| C2-C3-C4 | 124.8 |
| C3-C4-F5 | 120.9 |
| C2-Si6-C7 | 110.2 |
| C2-Si6-C8 | 110.1 |
| C2-Si6-C9 | 108.8 |
| C7-Si6-C8 | 110.1 |
| C7-Si6-C9 | 108.8 |
| C8-Si6-C9 | 108.8 |

**N#C[C@@](N)(CC1CC1)[C@@H]1CO1**

| bond | length (Å) |
| --- | --- |
| N1#C2 | 1.157 |
| C2-C3 | 1.487 |
| C3-N4 | 1.452 |
| C3-C5 | 1.536 |
| C5-C6 | 1.504 |
| C6-C7 | 1.501 |
| C7-C8 | 1.503 |
| C3-C9 | 1.520 |
| C9-C10 | 1.458 |
| C10-O11 | 1.438 |
| C8-C6 | 1.504 |
| O11-C9 | 1.423 |

| angle | value (degrees) |
| --- | --- |
| N1-C2-C3 | 178.6 |
| C2-C3-N4 | 112.0 |
| C2-C3-C5 | 108.6 |
| C2-C3-C9 | 107.5 |
| N4-C3-C5 | 108.8 |
| N4-C3-C9 | 109.0 |
| C5-C3-C9 | 111.0 |
| C3-C5-C6 | 114.7 |
| C5-C6-C7 | 118.5 |
| C5-C6-C8 | 119.5 |
| C7-C6-C8 | 60.0 |
| C6-C7-C8 | 60.1 |
| C7-C8-C6 | 59.9 |
| C3-C9-C10 | 120.9 |